A molecule relaxed and distorted, calculated positions (Å). Atoms in the order of the SMILES, hydrogens last

**OCCO/C=C/CCl**

Relaxed:
atom x y z
O1 -3.031 1.353 0.361
C2 -2.330 1.117 -0.843
C3 -0.888 0.759 -0.592
O4 -0.894 -0.473 0.122
C5 0.309 -0.953 0.498
C6 1.509 -0.410 0.277
C7 2.736 -1.081 0.770
Cl8 3.758 -1.667 -0.597
H9 -2.950 0.559 0.894
H10 -2.376 2.040 -1.418
H11 -2.805 0.323 -1.427
H12 -0.345 0.640 -1.532
H13 -0.405 1.529 0.015
H14 0.201 -1.887 1.034
H15 1.631 0.512 -0.272
H16 2.504 -1.952 1.375
H17 3.376 -0.410 1.334

302.5 kJ/mol higher:
atom x y z
O1 -3.054 1.391 0.358
C2 -2.272 1.165 -0.843
C3 -0.682 0.725 -0.502
O4 -0.874 -0.400 0.070
C5 0.328 -1.153 0.389
C6 1.555 -0.457 0.306
C7 2.721 -0.975 0.902
Cl8 3.767 -1.748 -0.632
H9 -2.914 0.592 0.819
H10 -2.375 2.050 -1.434
H11 -2.800 0.277 -1.429
H12 -0.271 0.707 -1.623
H13 -0.275 1.496 0.046
H14 0.320 -1.901 0.965
H15 1.779 0.594 -0.236
H16 2.380 -1.898 1.383
H17 3.407 -0.377 1.437